# Computed binding of pairs of molecules (gas phase, best geometry found, against the relaxed molecules far apart, ±0.004 eV)

pair                                                   binding energy (eV)  closest contact
Brc1ccco1 with Br (hydrogen bromide)                   0.136                C···H 2.45 Å
FC(F)F (fluoroform) with C1=CCC=C1 (cyclopentadiene)   0.158                H···H 2.62 Å
CC(C)Cl with COC=O (methyl formate)                    0.165                H···O 2.40 Å
N#C[C@@H](F)Cl with C#N (hydrogen cyanide)             0.214                H···N 2.42 Å
C#C/C=C/P with c1cnc[nH]1                              0.231                H···C 2.75 Å
c1ccncc1 (pyridine) with CNC(C)=O (N-methylacetamide)  0.284                N···H 2.00 Å
N[C@@H]1C=COC1 with CCO (ethanol)                      0.327                N···H 1.95 Å
O=CCC(=O)F with CC(=O)O (acetic acid)                  0.407                O···H 1.87 Å